Distorted molecules, calculated positions (Å) and forces (kJ/mol/Å, ±0.9). Atoms in the order of the SMILES, hydrogens last

C=CCC=C=CC(C)=O:

Energy above the relaxed shape: 329.1 kJ/mol

atom x y z Fx Fy Fz
C1 -2.621 0.651 1.174 6.7 95.5 -12.8
C2 -1.776 -0.297 1.543 -906.0 -245.7 -466.6
C3 -0.536 -0.419 1.921 925.2 275.6 129.8
C4 0.446 -1.209 1.002 17.1 482.7 -17.4
C5 1.339 -0.544 0.269 146.2 -12.3 43.5
C6 2.306 0.115 -0.405 -415.1 -25.1 -12.2
C7 1.846 0.734 -1.840 -430.5 -611.8 712.6
C8 0.576 0.359 -2.432 -370.0 312.1 231.2
O9 2.743 1.078 -2.387 843.7 502.5 -659.4
H10 -3.652 0.545 0.739 142.8 -6.2 67.8
H11 -2.126 1.584 1.257 -52.6 157.1 -2.4
H12 -2.194 -1.250 1.221 -24.4 -67.8 55.6
H13 -0.543 -0.891 2.848 50.7 -83.2 188.2
H14 -0.058 0.630 2.039 -46.4 -140.7 20.7
H15 0.280 -2.192 0.986 -33.6 -365.0 -51.4
H16 3.336 0.304 -0.135 -18.5 -6.7 15.6
H17 0.385 -0.685 -2.390 5.5 -74.8 -32.9
H18 -0.267 0.833 -1.611 181.3 -120.4 -233.9
H19 0.485 0.896 -3.387 -21.8 -65.9 24.0

Bond to hydrogen, length, relaxed length, force on H away from its neighbour:
C1–H10 1.124 1.081 -156.6
C1–H11 1.059 1.082 113.6
C2–H12 1.089 1.085 52.2
C3–H13 1.040 1.093 205.1
C3–H14 1.159 1.089 -144.4
C4–H15 0.997 1.084 366.3
C6–H16 1.081 1.083 -14.9
C8–H17 1.062 1.090 71.2
C8–H18 1.269 1.091 -316.8
C8–H19 1.099 1.085 -51.2

OB(O)/C=C/C=C/c1ccncc1:

Energy above the relaxed shape: 28.9 kJ/mol

atom x y z Fx Fy Fz
O1 -3.229 1.335 3.126 0.1 0.8 -0.1
B2 -3.206 -0.012 2.878 2.0 1.4 -1.0
O3 -4.040 -0.913 3.479 -2.5 -2.0 1.8
C4 -2.173 -0.556 1.859 1.0 0.1 -1.9
C5 -1.306 0.240 1.203 -2.3 2.2 2.1
C6 -0.330 -0.236 0.248 0.9 -1.9 -1.5
C7 0.523 0.585 -0.393 1.8 3.1 0.0
C8 1.541 0.185 -1.362 22.6 -4.2 -21.7
C9 2.381 1.152 -1.916 131.7 47.3 -105.7
C10 3.405 0.836 -2.869 -423.5 -479.2 279.0
N11 3.546 -0.480 -3.239 51.7 138.6 -18.9
C12 2.737 -1.404 -2.709 6.2 47.2 3.0
C13 1.739 -1.132 -1.786 -2.6 1.6 2.7
H14 -3.882 1.622 3.764 -0.3 0.1 0.0
H15 -4.665 -0.543 4.103 0.6 0.0 -0.6
H16 -2.140 -1.622 1.656 0.2 -0.1 0.4
H17 -1.325 1.310 1.390 0.0 -1.6 -0.2
H18 -0.308 -1.305 0.066 0.3 0.9 0.0
H19 0.469 1.647 -0.179 0.1 0.1 0.3
H20 2.278 2.191 -1.632 -13.0 3.4 12.3
H21 4.009 1.522 -3.267 222.1 239.3 -148.9
H22 2.898 -2.421 -3.045 2.8 2.7 -1.6
H23 1.129 -1.941 -1.411 -0.2 -0.1 0.4

Bond to hydrogen, length, relaxed length, force on H away from its neighbour:
O1–H14 0.957 0.957 0.2
O3–H15 0.958 0.958 -0.8
C4–H16 1.086 1.086 0.0
C5–H17 1.086 1.086 -1.6
C6–H18 1.085 1.085 -0.9
C7–H19 1.085 1.085 0.2
C9–H20 1.082 1.082 7.7
C10–H21 0.997 1.083 358.7
C12–H22 1.083 1.083 -1.6
C13–H23 1.080 1.080 0.3